Calculated bond lengths and angles (gas phase, atoms numbered as in the SMILES, hydrogens last):

CC(C)[C@]12CCCN[C@]1(C#N)[C@H](CO)C[C@@H]2/C=N\[C@@H]1OC[C@@H]1C:

bond: length (Å)
C1-C2: 1.537
C2-C3: 1.535
C2-C4: 1.573
C4-C5: 1.531
C5-C6: 1.535
C6-C7: 1.530
C7-N8: 1.468
N8-C9: 1.445
C9-C10: 1.505
C10#N11: 1.158
C9-C12: 1.552
C12-C13: 1.514
C13-O14: 1.422
C12-C15: 1.549
C15-C16: 1.546
C16-C17: 1.504
C17=N18: 1.271
N18-C19: 1.416
C19-O20: 1.452
O20-C21: 1.446
C21-C22: 1.532
C22-C23: 1.513
C9-C4: 1.558
C22-C19: 1.543
C16-C4: 1.560

angle: value (degrees)
C1-C2-C3: 105.9
C1-C2-C4: 121.0
C3-C2-C4: 111.2
C2-C4-C5: 112.9
C2-C4-C9: 115.0
C2-C4-C16: 108.9
C5-C4-C9: 106.4
C5-C4-C16: 115.0
C9-C4-C16: 97.9
C4-C5-C6: 110.6
C5-C6-C7: 113.2
C6-C7-N8: 111.4
C7-N8-C9: 110.7
N8-C9-C10: 108.8

Nc1ccc([C@H](C[C@@H]2CO2)N=O)cc1:

bond: length (Å)
N1-C2: 1.395
C2:C3: 1.395
C3:C4: 1.388
C4:C5: 1.392
C5-C6: 1.503
C6-C7: 1.529
C7-C8: 1.499
C8-C9: 1.460
C9-O10: 1.431
C6-N11: 1.499
N11=O12: 1.205
C5:C13: 1.396
C13:C14: 1.387
C14:C2: 1.397
O10-C8: 1.432

angle: value (degrees)
N1-C2-C3: 120.7
N1-C2-C14: 120.6
C3-C2-C14: 118.7
C2-C3-C4: 120.4
C3-C4-C5: 121.1
C4-C5-C6: 120.4
C4-C5-C13: 118.3
C6-C5-C13: 121.3
C5-C6-C7: 113.5
C5-C6-N11: 107.8
C7-C6-N11: 106.2
C6-C7-C8: 110.8
C7-C8-C9: 121.4
C7-C8-O10: 115.2

NC(=O)[C@@H]1C=C[C@H](Oc2ccccc2)C=C1:

bond: length (Å)
N1-C2: 1.355
C2=O3: 1.215
C2-C4: 1.537
C4-C5: 1.496
C5=C6: 1.334
C6-C7: 1.495
C7-O8: 1.456
O8-C9: 1.375
C9:C10: 1.393
C10:C11: 1.392
C11:C12: 1.392
C12:C13: 1.391
C13:C14: 1.391
C7-C15: 1.495
C15=C16: 1.333
C16-C4: 1.501
C14:C9: 1.392

angle: value (degrees)
N1-C2-O3: 123.5
N1-C2-C4: 115.4
O3-C2-C4: 121.1
C2-C4-C5: 113.7
C2-C4-C16: 107.6
C5-C4-C16: 112.7
C4-C5-C6: 123.6
C5-C6-C7: 123.5
C6-C7-O8: 111.0
C6-C7-C15: 112.9
O8-C7-C15: 111.3
C7-O8-C9: 115.8
O8-C9-C10: 119.5
O8-C9-C14: 120.3

NC(=O)[C@@H]1C=C[C@@H](Oc2ccccc2)C=C1:

bond: length (Å)
N1-C2: 1.356
C2=O3: 1.214
C2-C4: 1.534
C4-C5: 1.496
C5=C6: 1.333
C6-C7: 1.495
C7-O8: 1.432
O8-C9: 1.364
C9:C10: 1.393
C10:C11: 1.395
C11:C12: 1.386
C12:C13: 1.394
C13:C14: 1.384
C7-C15: 1.498
C15=C16: 1.332
C16-C4: 1.501
C14:C9: 1.396

angle: value (degrees)
N1-C2-O3: 123.2
N1-C2-C4: 115.6
O3-C2-C4: 121.2
C2-C4-C5: 114.5
C2-C4-C16: 107.5
C5-C4-C16: 112.5
C4-C5-C6: 123.5
C5-C6-C7: 123.5
C6-C7-O8: 105.9
C6-C7-C15: 112.7
O8-C7-C15: 111.0
C7-O8-C9: 118.5
O8-C9-C10: 125.1
O8-C9-C14: 115.0

N#CCCOCOC(F)(F)F:

bond: length (Å)
N1#C2: 1.156
C2-C3: 1.461
C3-C4: 1.518
C4-O5: 1.419
O5-C6: 1.379
C6-O7: 1.431
O7-C8: 1.346
C8-F9: 1.321
C8-F10: 1.334
C8-F11: 1.334

angle: value (degrees)
N1-C2-C3: 178.5
C2-C3-C4: 110.8
C3-C4-O5: 106.2
C4-O5-C6: 113.7
O5-C6-O7: 113.3
C6-O7-C8: 116.8
O7-C8-F9: 108.1
O7-C8-F10: 112.4
O7-C8-F11: 112.6
F9-C8-F10: 107.9
F9-C8-F11: 108.6
F10-C8-F11: 107.1

C=Cc1cncc(OC(C)=O)c1:

bond: length (Å)
C1=C2: 1.336
C2-C3: 1.466
C3:C4: 1.395
C4:N5: 1.335
N5:C6: 1.329
C6:C7: 1.391
C7-O8: 1.389
O8-C9: 1.368
C9-C10: 1.497
C9=O11: 1.197
C7:C12: 1.376
C12:C3: 1.397

angle: value (degrees)
C1-C2-C3: 126.2
C2-C3-C4: 119.3
C2-C3-C12: 123.6
C4-C3-C12: 117.1
C3-C4-N5: 124.6
C4-N5-C6: 117.5
N5-C6-C7: 122.1
C6-C7-O8: 120.6
C6-C7-C12: 120.4
O8-C7-C12: 118.9
C7-O8-C9: 116.7
O8-C9-C10: 110.0
O8-C9-O11: 123.4
C10-C9-O11: 126.6